Electron affinities of radicals (calculated, isolated molecules, 298.15 K, from a machine-learned potential, ±0.4 kcal/mol)

{"radical": "O=C(Cl)[CH]Cl", "anion": "O=C(Cl)[CH-]Cl", "electron_affinity_kcal_per_mol": 63.7}